(AlP)20 clusters by shape (machine-learned potential, ±1.7 kJ/mol), calculated

| shape | neighbours per atom | length × width × height (Å) | energy above the lowest of the shapes tried (kJ/mol) |
| --- | --- | --- | --- |
| hollow cage | 3.0 | 10.0 × 9.8 × 6.1 | 52 |
| irregular | 3.2 | 12.0 × 7.3 × 6.1 | 0 |

Lowest (Å):
40
Al20P20
P      -1.368      1.889     -6.477
Al      0.916      1.692     -5.987
Al     -0.967     -0.218     -5.619
P       1.259     -0.580     -6.256
Al     -0.881      2.972     -4.522
P       1.376      3.470     -4.576
P      -2.174     -1.203     -3.925
P      -1.708      2.347     -2.470
Al     -0.993      0.099     -2.334
Al      1.523     -1.312     -4.112
Al     -0.942     -3.047     -3.366
P       1.286     -3.570     -3.863
Al      1.030      2.423     -2.519
P       1.492      0.129     -2.329
Al     -0.910      3.179     -0.461
P       1.256      3.789     -0.639
P      -1.079     -0.486     -0.034
P      -2.441      3.038      1.252
Al     -2.319      0.751      1.475
P      -1.381     -4.330     -1.486
Al     -0.925     -2.834      0.241
Al      0.865     -3.904     -1.623
Al      1.383     -0.564     -0.080
P       1.776     -2.876      0.217
Al      1.769      2.659      1.292
P       2.884      0.663      1.218
Al     -1.029      3.336      3.036
P       1.193      3.933      3.107
P      -3.350     -0.324      3.181
P      -1.367      2.673      5.232
Al     -1.979      0.526      4.841
P      -1.202     -3.787      2.363
Al     -1.837     -2.021      3.642
Al      0.979     -3.149      2.384
Al      2.654     -0.215      3.305
P       2.383     -2.417      3.995
Al      0.878      2.344      4.751
P       2.334      0.741      5.398
P      -1.221     -1.443      5.808
Al      0.967     -1.127      5.294

* * *

(NaF)20 clusters by shape (±1.7 kJ/mol)

shape                         neighbours per atom  length × width × height (Å)  energy above the lowest of the shapes tried (kJ/mol)
hollow cage                   3.0                  9.7 × 8.8 × 5.5              320
stack of 4 rings of 10 atoms  3.5                  7.2 × 6.8 × 6.6              182
stack of 5 rings of 8 atoms   3.6                  8.8 × 5.4 × 5.3              123
block of 2 × 4 × 5 atoms      4.1                  8.9 × 6.7 × 2.3              0

Lowest (Å):
atom,x,y,z
Na,0.109,0.160,0.212
F,-0.019,0.044,2.360
Na,0.033,0.067,4.550
F,-0.022,0.052,6.740
Na,0.100,0.176,8.888
F,-0.010,2.307,0.092
Na,-0.015,2.293,2.338
F,-0.034,2.290,4.547
Na,-0.015,2.302,6.756
F,-0.017,2.324,9.001
Na,0.020,4.499,0.111
F,-0.018,4.507,2.336
Na,-0.013,4.525,4.543
F,-0.016,4.516,6.749
Na,0.017,4.516,8.972
F,0.050,6.667,0.171
Na,0.010,6.735,2.341
F,-0.003,6.770,4.539
Na,0.011,6.744,6.736
F,0.047,6.684,8.906
F,2.224,0.125,0.188
Na,2.255,0.063,2.356
F,2.263,0.037,4.552
Na,2.251,0.068,6.749
F,2.215,0.140,8.918
Na,2.261,2.293,0.120
F,2.293,2.293,2.343
Na,2.286,2.283,4.549
F,2.293,2.299,6.754
Na,2.255,2.308,8.978
F,2.291,4.487,0.090
Na,2.290,4.509,2.334
F,2.305,4.520,4.543
Na,2.293,4.516,6.752
F,2.288,4.503,8.997
Na,2.165,6.636,0.203
F,2.284,6.759,2.351
Na,2.225,6.745,4.539
F,2.285,6.766,6.728
Na,2.162,6.651,8.876

* * *

(TlCl)10 clusters by shape (±0.4 kcal/mol)

| shape | neighbours per atom | length × width × height (Å) | energy above the lowest of the shapes tried (kcal/mol) |
| --- | --- | --- | --- |
| stack of 2 rings of 10 atoms | 3.0 | 9.8 × 9.5 × 3.0 | 25.0 |
| hollow cage | 3.0 | 9.7 × 5.8 × 4.7 | 8.2 |
| irregular | 2.5 | 9.4 × 8.3 × 4.6 | 0.0 |

Lowest (Å):
20
Tl10Cl10
Cl      1.631     -1.300      3.241
Tl     -0.421      0.204      4.725
Tl      2.398      1.433      1.774
Cl      0.165      2.492      3.122
Tl     -0.532     -3.298      3.345
Cl     -2.115     -1.018      2.817
Cl      0.613     -0.008      0.024
Cl     -0.067     -3.858      0.587
Tl      2.288     -2.332      0.321
Tl     -0.405      4.619      1.295
Tl      2.182      0.828     -2.228
Cl      1.583      3.458     -0.539
Tl     -2.327      0.024     -0.079
Cl     -2.171      3.126     -0.323
Tl     -0.549     -4.265     -2.205
Cl     -2.279     -2.054     -2.426
Cl      1.473     -2.207     -2.771
Cl     -0.301      1.359     -3.475
Tl     -0.651     -1.262     -4.576
Tl     -0.574      4.019     -2.460